**Bond lengths and angles (computed, gas phase, atoms numbered as in the SMILES, hydrogens last)**

C[Si](C)(C)c1nc(OCc2ncnc(C(=O)O)n2)ns1

{"bond": "C1-Si2", "length_angstrom": 1.862}
{"bond": "Si2-C3", "length_angstrom": 1.860}
{"bond": "Si2-C4", "length_angstrom": 1.857}
{"bond": "Si2-C5", "length_angstrom": 1.890}
{"bond": "C5:N6", "length_angstrom": 1.320}
{"bond": "N6:C7", "length_angstrom": 1.360}
{"bond": "C7-O8", "length_angstrom": 1.341}
{"bond": "O8-C9", "length_angstrom": 1.413}
{"bond": "C9-C10", "length_angstrom": 1.506}
{"bond": "C10:N11", "length_angstrom": 1.330}
{"bond": "N11:C12", "length_angstrom": 1.332}
{"bond": "C12:N13", "length_angstrom": 1.333}
{"bond": "N13:C14", "length_angstrom": 1.325}
{"bond": "C14-C15", "length_angstrom": 1.520}
{"bond": "C15=O16", "length_angstrom": 1.194}
{"bond": "C15-O17", "length_angstrom": 1.338}
{"bond": "C14:N18", "length_angstrom": 1.330}
{"bond": "C7:N19", "length_angstrom": 1.311}
{"bond": "N19:S20", "length_angstrom": 1.647}
{"bond": "S20:C5", "length_angstrom": 1.716}
{"bond": "N18:C10", "length_angstrom": 1.330}

{"angle": "C1-Si2-C3", "value_degrees": 111.7}
{"angle": "C1-Si2-C4", "value_degrees": 112.5}
{"angle": "C1-Si2-C5", "value_degrees": 106.6}
{"angle": "C3-Si2-C4", "value_degrees": 111.9}
{"angle": "C3-Si2-C5", "value_degrees": 107.4}
{"angle": "C4-Si2-C5", "value_degrees": 106.4}
{"angle": "Si2-C5-N6", "value_degrees": 123.4}
{"angle": "Si2-C5-S20", "value_degrees": 125.9}
{"angle": "N6-C5-S20", "value_degrees": 110.7}
{"angle": "C5-N6-C7", "value_degrees": 108.5}
{"angle": "N6-C7-O8", "value_degrees": 116.9}
{"angle": "N6-C7-N19", "value_degrees": 120.7}
{"angle": "O8-C7-N19", "value_degrees": 122.3}
{"angle": "C7-O8-C9", "value_degrees": 114.5}

C=C/C=C(\O)C(=O)OC(C)=O

{"bond": "C1=C2", "length_angstrom": 1.340}
{"bond": "C2-C3", "length_angstrom": 1.445}
{"bond": "C3=C4", "length_angstrom": 1.346}
{"bond": "C4-O5", "length_angstrom": 1.352}
{"bond": "C4-C6", "length_angstrom": 1.473}
{"bond": "C6=O7", "length_angstrom": 1.202}
{"bond": "C6-O8", "length_angstrom": 1.368}
{"bond": "O8-C9", "length_angstrom": 1.395}
{"bond": "C9-C10", "length_angstrom": 1.493}
{"bond": "C9=O11", "length_angstrom": 1.189}

{"angle": "C1-C2-C3", "value_degrees": 122.7}
{"angle": "C2-C3-C4", "value_degrees": 123.4}
{"angle": "C3-C4-O5", "value_degrees": 122.6}
{"angle": "C3-C4-C6", "value_degrees": 124.1}
{"angle": "O5-C4-C6", "value_degrees": 113.4}
{"angle": "C4-C6-O7", "value_degrees": 121.9}
{"angle": "C4-C6-O8", "value_degrees": 114.1}
{"angle": "O7-C6-O8", "value_degrees": 124.0}
{"angle": "C6-O8-C9", "value_degrees": 118.7}
{"angle": "O8-C9-C10", "value_degrees": 109.5}
{"angle": "O8-C9-O11", "value_degrees": 122.8}
{"angle": "C10-C9-O11", "value_degrees": 127.6}

C[Si](C)(C)n1cnc2ccncc21

{"bond": "C1-Si2", "length_angstrom": 1.857}
{"bond": "Si2-C3", "length_angstrom": 1.856}
{"bond": "Si2-C4", "length_angstrom": 1.856}
{"bond": "Si2-N5", "length_angstrom": 1.774}
{"bond": "N5:C6", "length_angstrom": 1.378}
{"bond": "C6:N7", "length_angstrom": 1.307}
{"bond": "N7:C8", "length_angstrom": 1.383}
{"bond": "C8:C9", "length_angstrom": 1.393}
{"bond": "C9:C10", "length_angstrom": 1.385}
{"bond": "C10:N11", "length_angstrom": 1.349}
{"bond": "N11:C12", "length_angstrom": 1.328}
{"bond": "C12:C13", "length_angstrom": 1.393}
{"bond": "C13:N5", "length_angstrom": 1.392}
{"bond": "C13:C8", "length_angstrom": 1.402}

{"angle": "C1-Si2-C3", "value_degrees": 111.6}
{"angle": "C1-Si2-C4", "value_degrees": 111.6}
{"angle": "C1-Si2-N5", "value_degrees": 106.1}
{"angle": "C3-Si2-C4", "value_degrees": 111.5}
{"angle": "C3-Si2-N5", "value_degrees": 107.9}
{"angle": "C4-Si2-N5", "value_degrees": 107.9}
{"angle": "Si2-N5-C6", "value_degrees": 127.8}
{"angle": "Si2-N5-C13", "value_degrees": 128.3}
{"angle": "C6-N5-C13", "value_degrees": 103.9}
{"angle": "N5-C6-N7", "value_degrees": 115.7}
{"angle": "C6-N7-C8", "value_degrees": 103.8}
{"angle": "N7-C8-C9", "value_degrees": 131.0}
{"angle": "N7-C8-C13", "value_degrees": 110.2}
{"angle": "C9-C8-C13", "value_degrees": 118.8}

CCc1ccc2ccc(C(C)=O)cc2n1

{"bond": "C1-C2", "length_angstrom": 1.528}
{"bond": "C2-C3", "length_angstrom": 1.501}
{"bond": "C3:C4", "length_angstrom": 1.421}
{"bond": "C4:C5", "length_angstrom": 1.367}
{"bond": "C5:C6", "length_angstrom": 1.414}
{"bond": "C6:C7", "length_angstrom": 1.418}
{"bond": "C7:C8", "length_angstrom": 1.367}
{"bond": "C8:C9", "length_angstrom": 1.418}
{"bond": "C9-C10", "length_angstrom": 1.495}
{"bond": "C10-C11", "length_angstrom": 1.507}
{"bond": "C10=O12", "length_angstrom": 1.215}
{"bond": "C9:C13", "length_angstrom": 1.375}
{"bond": "C13:C14", "length_angstrom": 1.415}
{"bond": "C14:N15", "length_angstrom": 1.364}
{"bond": "N15:C3", "length_angstrom": 1.315}
{"bond": "C14:C6", "length_angstrom": 1.414}

{"angle": "C1-C2-C3", "value_degrees": 110.9}
{"angle": "C2-C3-C4", "value_degrees": 119.9}
{"angle": "C2-C3-N15", "value_degrees": 117.3}
{"angle": "C4-C3-N15", "value_degrees": 122.7}
{"angle": "C3-C4-C5", "value_degrees": 119.7}
{"angle": "C4-C5-C6", "value_degrees": 119.1}
{"angle": "C5-C6-C7", "value_degrees": 123.3}
{"angle": "C5-C6-C14", "value_degrees": 117.3}
{"angle": "C7-C6-C14", "value_degrees": 119.4}
{"angle": "C6-C7-C8", "value_degrees": 120.5}
{"angle": "C7-C8-C9", "value_degrees": 120.3}
{"angle": "C8-C9-C10", "value_degrees": 118.2}
{"angle": "C8-C9-C13", "value_degrees": 120.0}
{"angle": "C10-C9-C13", "value_degrees": 121.8}

CC(C)c1ccccc1C(=O)[C@H]1CCCC[C@@H]1B(O)O

{"bond": "C1-C2", "length_angstrom": 1.529}
{"bond": "C2-C3", "length_angstrom": 1.528}
{"bond": "C2-C4", "length_angstrom": 1.515}
{"bond": "C4:C5", "length_angstrom": 1.397}
{"bond": "C5:C6", "length_angstrom": 1.389}
{"bond": "C6:C7", "length_angstrom": 1.391}
{"bond": "C7:C8", "length_angstrom": 1.386}
{"bond": "C8:C9", "length_angstrom": 1.398}
{"bond": "C9-C10", "length_angstrom": 1.500}
{"bond": "C10=O11", "length_angstrom": 1.216}
{"bond": "C10-C12", "length_angstrom": 1.520}
{"bond": "C12-C13", "length_angstrom": 1.526}
{"bond": "C13-C14", "length_angstrom": 1.523}
{"bond": "C14-C15", "length_angstrom": 1.523}
{"bond": "C15-C16", "length_angstrom": 1.523}
{"bond": "C16-C17", "length_angstrom": 1.542}
{"bond": "C17-B18", "length_angstrom": 1.582}
{"bond": "B18-O19", "length_angstrom": 1.362}
{"bond": "B18-O20", "length_angstrom": 1.368}
{"bond": "C9:C4", "length_angstrom": 1.401}
{"bond": "C17-C12", "length_angstrom": 1.549}

{"angle": "C1-C2-C3", "value_degrees": 110.8}
{"angle": "C1-C2-C4", "value_degrees": 111.0}
{"angle": "C3-C2-C4", "value_degrees": 111.5}
{"angle": "C2-C4-C5", "value_degrees": 119.3}
{"angle": "C2-C4-C9", "value_degrees": 122.6}
{"angle": "C5-C4-C9", "value_degrees": 117.9}
{"angle": "C4-C5-C6", "value_degrees": 121.6}
{"angle": "C5-C6-C7", "value_degrees": 120.0}
{"angle": "C6-C7-C8", "value_degrees": 119.2}
{"angle": "C7-C8-C9", "value_degrees": 120.8}
{"angle": "C8-C9-C10", "value_degrees": 115.8}
{"angle": "C8-C9-C4", "value_degrees": 120.4}
{"angle": "C10-C9-C4", "value_degrees": 123.8}
{"angle": "C9-C10-O11", "value_degrees": 120.1}